Bond dissociation enthalpies (calculated, isolated molecules, 298.15 K, some bonds left out, machine-learned potential, ±0.6 kcal/mol):

CC(=N)[Si](C)(C)C

bond: radicals formed; bond dissociation enthalpy (kcal/mol)
- C-C: [CH3] (methyl radical) + C[Si](C)(C)[C]=N; 80.8
- C-Si: C[C]=N + C[Si](C)C; 83.4
- C-Si: CC(=N)[Si](C)C + [CH3] (methyl radical); 93.6
- C-H: [CH2]C(=N)[Si](C)(C)C + [H] (hydrogen atom); 91.8
- N-H: CC(=[N])[Si](C)(C)C + [H] (hydrogen atom); 83.6
- C-H: [CH2][Si](C)(C)C(C)=N + [H] (hydrogen atom); 101.0

CS(=O)(=O)CC(=O)Nc1cccc([N+](=O)[O-])c1

- C-S: [CH3] (methyl radical) + O=C(C[S](=O)=O)Nc1cccc([N+](=O)[O-])c1; 74.7
- C-S: C[S](=O)=O + [CH2]C(=O)Nc1cccc([N+](=O)[O-])c1; 68.3
- C-C: [CH2]S(C)(=O)=O + O=[C]Nc1cccc([N+](=O)[O-])c1; 91.4
- C-N: CS(=O)(=O)C[C]=O + [NH]c1cccc([N+](=O)[O-])c1; 89.5
- C-N: CS(=O)(=O)CC([NH])=O + O=[N+]([O-])c1c[c]ccc1; 113.3
- C-H: [CH2]S(=O)(=O)CC(=O)Nc1cccc([N+](=O)[O-])c1 + [H] (hydrogen atom); 105.0
- C-H: CS(=O)(=O)[CH]C(=O)Nc1cccc([N+](=O)[O-])c1 + [H] (hydrogen atom); 99.5
- N-H: CS(=O)(=O)CC(=O)[N]c1cccc([N+](=O)[O-])c1 + [H] (hydrogen atom); 99.7
- C-H: CS(=O)(=O)CC(=O)Nc1[c]ccc([N+](=O)[O-])c1 + [H] (hydrogen atom); 113.8
- C-H: CS(=O)(=O)CC(=O)Nc1c[c]cc([N+](=O)[O-])c1 + [H] (hydrogen atom); 113.5
- C-H: CS(=O)(=O)CC(=O)Nc1cc[c]c([N+](=O)[O-])c1 + [H] (hydrogen atom); 116.3
- C-H: CS(=O)(=O)CC(=O)Nc1[c]c([N+](=O)[O-])ccc1 + [H] (hydrogen atom); 116.2
- C-N: CS(=O)(=O)CC(=O)Nc1c[c]ccc1 + O=[N+][O-]; 72.8

COC(=O)CN(C)C(=O)CCc1ccccc1

- C-O: C[O] (methoxy radical) + CN(C[C]=O)C(=O)CCc1ccccc1; 100.5
- C-C: CO[C]=O + [CH2]N(C)C(=O)CCc1ccccc1; 85.7
- C-N: [CH2]C(=O)OC + C[N]C(=O)CCc1ccccc1; 84.8
- C-N: COC(=O)C[N]C(=O)CCc1ccccc1 + [CH3] (methyl radical); 88.1
- C-N: C[N]CC(=O)OC + O=[C]CCc1ccccc1; 93.5
- C-C: COC(=O)CN(C)[C]=O + [CH2]Cc1ccccc1; 87.8
- C-C: [CH2]C(=O)N(C)CC(=O)OC + [CH2]c1ccccc1 (benzyl radical); 75.0
- C-C: [CH2]CC(=O)N(C)CC(=O)OC + [c]1ccccc1 (phenyl radical); 103.2
- C-H: [CH2]OC(=O)CN(C)C(=O)CCc1ccccc1 + [H] (hydrogen atom); 99.8
- C-H: COC(=O)[CH]N(C)C(=O)CCc1ccccc1 + [H] (hydrogen atom); 87.1
- C-H: [CH2]N(CC(=O)OC)C(=O)CCc1ccccc1 + [H] (hydrogen atom); 94.3
- C-H: COC(=O)CN(C)C(=O)[CH]Cc1ccccc1 + [H] (hydrogen atom); 94.6
- C-H: COC(=O)CN(C)C(=O)C[CH]c1ccccc1 + [H] (hydrogen atom); 88.6
- C-H: COC(=O)CN(C)C(=O)CCc1[c]cccc1 + [H] (hydrogen atom); 112.4
- C-H: COC(=O)CN(C)C(=O)CCc1c[c]ccc1 + [H] (hydrogen atom); 112.4
- C-H: COC(=O)CN(C)C(=O)CCc1cc[c]cc1 + [H] (hydrogen atom); 112.9

CSC12CCCOC1CC(Cl)CCC2

- C-S: [CH3] (methyl radical) + [S]C12CCCOC1CC(Cl)CCC2; 72.5
- C-S: C[S] + ClC1CCC[C]2CCCOC2C1; 67.7
- C-Cl: CSC12CCC[CH]CC1OCCC2 + [Cl] (chlorine atom); 84.5
- C-H: [CH2]SC12CCCOC1CC(Cl)CCC2 + [H] (hydrogen atom); 92.9
- C-H: CSC12[CH]CCOC1CC(Cl)CCC2 + [H] (hydrogen atom); 98.4
- C-H: CSC12C[CH]COC1CC(Cl)CCC2 + [H] (hydrogen atom); 100.1
- C-H: CSC12CC[CH]OC1CC(Cl)CCC2 + [H] (hydrogen atom); 96.7
- C-H: CSC12CCCO[C]1CC(Cl)CCC2 + [H] (hydrogen atom); 91.1
- C-H: CSC12CCCOC1[CH]C(Cl)CCC2 + [H] (hydrogen atom); 97.9
- C-H: CSC12CCCOC1C[C](Cl)CCC2 + [H] (hydrogen atom); 95.4
- C-H: CSC12CC[CH]C(Cl)CC1OCCC2 + [H] (hydrogen atom); 95.6
- C-H: CSC12C[CH]CC(Cl)CC1OCCC2 + [H] (hydrogen atom); 95.6
- C-H: CSC12[CH]CCC(Cl)CC1OCCC2 + [H] (hydrogen atom); 96.1

O=CC(CCc1cn[nH]c1)n1cnc(S(=O)(=O)c2cccnc2)n1

- C-C: [CH]=O (formyl radical) + O=S(=O)(c1cccnc1)c1ncn([CH]CCc2cn[nH]c2)n1; 76.7
- C-C: O=C[CH]n1cnc(S(=O)(=O)c2cccnc2)n1 + [CH2]Cc1cn[nH]c1; 81.5
- C-C: [CH2]C(C=O)n1cnc(S(=O)(=O)c2cccnc2)n1 + [CH2]c1cn[nH]c1; 85.6
- C-C: [CH2]CC(C=O)n1cnc(S(=O)(=O)c2cccnc2)n1 + [c]1cn[nH]c1; 115.3
- C-N: O=C[CH]CCc1cn[nH]c1 + O=S(=O)(C1=N[N]C=N1)c1cccnc1; 93.7
- C-S: O=CC(CCc1cn[nH]c1)n1cn[c]n1 + O=[S](=O)c1cccnc1; 85.0
- C-S: O=CC(CCc1cn[nH]c1)n1cnc([S](=O)=O)n1 + [c]1cccnc1; 85.0
- C-H: O=[C]C(CCc1cn[nH]c1)n1cnc(S(=O)(=O)c2cccnc2)n1 + [H] (hydrogen atom); 91.3
- C-H: O=C[C](CCc1cn[nH]c1)n1cnc(S(=O)(=O)c2cccnc2)n1 + [H] (hydrogen atom); 86.1
- C-H: O=CC([CH]Cc1cn[nH]c1)n1cnc(S(=O)(=O)c2cccnc2)n1 + [H] (hydrogen atom); 100.5
- C-H: O=CC(C[CH]c1cn[nH]c1)n1cnc(S(=O)(=O)c2cccnc2)n1 + [H] (hydrogen atom); 87.8
- C-H: O=CC(CCc1[c]n[nH]c1)n1cnc(S(=O)(=O)c2cccnc2)n1 + [H] (hydrogen atom); 117.2
- N-H: O=CC(CCC1=C[N]N=C1)n1cnc(S(=O)(=O)c2cccnc2)n1 + [H] (hydrogen atom); 110.0
- C-H: O=CC(CCc1[c][nH]nc1)n1cnc(S(=O)(=O)c2cccnc2)n1 + [H] (hydrogen atom); 119.9
- C-H: O=CC(CCc1cn[nH]c1)n1[c]nc(S(=O)(=O)c2cccnc2)n1 + [H] (hydrogen atom); 119.7
- C-H: O=CC(CCc1cn[nH]c1)n1cnc(S(=O)(=O)c2[c]ccnc2)n1 + [H] (hydrogen atom); 114.8
- C-H: O=CC(CCc1cn[nH]c1)n1cnc(S(=O)(=O)c2c[c]cnc2)n1 + [H] (hydrogen atom); 114.0
- C-H: O=CC(CCc1cn[nH]c1)n1cnc(S(=O)(=O)c2cc[c]nc2)n1 + [H] (hydrogen atom); 108.2
- C-H: O=CC(CCc1cn[nH]c1)n1cnc(S(=O)(=O)c2[c]nccc2)n1 + [H] (hydrogen atom); 110.0

O=[N+]([O-])C1CCCC(Br)C1

- C-Br: O=[N+]([O-])C1C[CH]CCC1 + [Br] (bromine atom); 70.9
- C-H: O=[N+]([O-])[C]1CCCC(Br)C1 + [H] (hydrogen atom); 95.0
- C-H: O=[N+]([O-])C1[CH]CCC(Br)C1 + [H] (hydrogen atom); 99.9
- C-H: O=[N+]([O-])C1C[CH]CC(Br)C1 + [H] (hydrogen atom); 99.8
- C-H: O=[N+]([O-])C1CC[CH]C(Br)C1 + [H] (hydrogen atom); 96.6
- C-H: O=[N+]([O-])C1CCC[C](Br)C1 + [H] (hydrogen atom); 97.9
- C-H: O=[N+]([O-])C1[CH]C(Br)CCC1 + [H] (hydrogen atom); 98.0
- C-N: O=[N+][O-] + BrC1C[CH]CCC1; 61.8

C=CC(=O)OCC1CCC1

- C-C: [CH]=C (vinyl radical) + O=[C]OCC1CCC1; 104.4
- C-O: C=C[C]=O + [O]CC1CCC1; 99.3
- C-O: C=CC([O])=O + [CH2]C1CCC1; 89.2
- C-C: [CH2]OC(=O)C=C + [CH]1CCC1; 90.1
- C-H: [CH]=CC(=O)OCC1CCC1 + [H] (hydrogen atom); 112.2
- C-H: C=[C]C(=O)OCC1CCC1 + [H] (hydrogen atom); 112.1
- C-H: C=CC(=O)O[CH]C1CCC1 + [H] (hydrogen atom); 96.2
- C-H: C=CC(=O)OC[C]1CCC1 + [H] (hydrogen atom); 99.2
- C-H: C=CC(=O)OCC1[CH]CC1 + [H] (hydrogen atom); 100.4
- C-H: C=CC(=O)OCC1C[CH]C1 + [H] (hydrogen atom); 99.9

OCc1cccc(CCCc2ccccc2)c1

- C-O: [OH] (hydroxyl radical) + [CH2]c1cccc(CCCc2ccccc2)c1; 82.3
- C-C: [CH2]O + [c]1cccc(CCCc2ccccc2)c1; 100.2
- C-C: OCc1c[c]ccc1 + [CH2]CCc1ccccc1; 104.8
- C-C: [CH2]c1cccc(CO)c1 + [CH2]Cc1ccccc1; 79.9
- C-C: [CH2]Cc1cccc(CO)c1 + [CH2]c1ccccc1 (benzyl radical); 79.8
- C-C: [CH2]CCc1cccc(CO)c1 + [c]1ccccc1 (phenyl radical); 104.8
- O-H: [O]Cc1cccc(CCCc2ccccc2)c1 + [H] (hydrogen atom); 105.9
- C-H: O[CH]c1cccc(CCCc2ccccc2)c1 + [H] (hydrogen atom); 84.7
- C-H: OCc1[c]ccc(CCCc2ccccc2)c1 + [H] (hydrogen atom); 113.5
- C-H: OCc1c[c]cc(CCCc2ccccc2)c1 + [H] (hydrogen atom); 112.3
- C-H: OCc1cc[c]c(CCCc2ccccc2)c1 + [H] (hydrogen atom); 112.6
- C-H: OCc1cccc([CH]CCc2ccccc2)c1 + [H] (hydrogen atom); 86.6
- C-H: OCc1cccc(C[CH]Cc2ccccc2)c1 + [H] (hydrogen atom); 98.2
- C-H: OCc1cccc(CC[CH]c2ccccc2)c1 + [H] (hydrogen atom); 88.2
- C-H: OCc1cccc(CCCc2[c]cccc2)c1 + [H] (hydrogen atom); 112.7
- C-H: OCc1cccc(CCCc2c[c]ccc2)c1 + [H] (hydrogen atom); 112.7
- C-H: OCc1cccc(CCCc2cc[c]cc2)c1 + [H] (hydrogen atom); 112.8
- C-H: OCc1[c]c(CCCc2ccccc2)ccc1 + [H] (hydrogen atom); 112.2